**Bond dissociation enthalpies, computed (gas phase, 298.15 K, machine-learned potential, ±0.019 eV)**

C#CC(C)(O)O

bond,radicals formed,bond dissociation enthalpy (eV)
C-C,[C]#C + C[C](O)O,5.113
C-C,C#C[C](O)O + [CH3],3.474
C-O,C#C[C](C)O + [OH],3.704
C-H,[C]#CC(C)(O)O + [H],5.788
C-H,C#CC([CH2])(O)O + [H],4.504
O-H,C#CC(C)([O])O + [H],4.709

C#CCC(C)(O)O

bond,radicals formed,bond dissociation enthalpy (eV)
C-C,[C]#C + [CH2]C(C)(O)O,5.504
C-C,C#C[CH2] + C[C](O)O,3.388
C-C,C#CC[C](O)O + [CH3],3.870
C-O,C#CC[C](C)O + [OH],4.336
C-H,[C]#CCC(C)(O)O + [H],5.774
C-H,C#C[CH]C(C)(O)O + [H],3.977
C-H,C#CCC([CH2])(O)O + [H],4.491
O-H,C#CCC(C)([O])O + [H],4.692